Distorted molecules: computed positions (Å), displacements from the relaxed shape (Å), forces (eV/Å, ±0.009) and work on the way back, half of force times distance (eV); atoms in the order of the SMILES, hydrogens last

# O=[N+]([O-])c1ccc(C[SiH2]c2ccco2)cc1

Positions:
O1 -1.329 -4.684 0.932
N2 -1.816 -3.622 0.085
O3 -2.978 -3.391 -0.463
C4 -0.862 -2.610 0.000
C5 0.498 -2.668 0.355
C6 1.338 -1.905 0.155
C7 1.116 -0.923 -0.517
C8 2.207 0.363 -0.860
Si9 1.894 1.917 0.583
C10 0.239 2.426 0.473
C11 -0.642 2.334 1.422
C12 -1.777 2.819 0.817
C13 -1.624 3.168 -0.491
O14 -0.331 2.760 -0.882
C15 -0.220 -0.671 -1.139
C16 -1.076 -1.509 -0.919
H17 0.671 -3.662 1.104
H18 2.387 -1.854 0.557
H19 3.029 -0.066 -0.762
H20 2.036 0.686 -1.861
H21 3.026 2.785 0.071
H22 2.308 1.096 1.871
H23 -0.610 2.036 2.424
H24 -2.848 2.902 1.313
H25 -2.129 3.495 -1.304
H26 -0.372 0.277 -1.703
H27 -2.067 -1.417 -1.348

Displacements:
O1 0.173 -0.063 0.043
N2 0.011 0.044 -0.114
O3 -0.039 0.110 -0.182
C4 -0.052 0.037 0.074
C5 0.041 0.135 -0.109
C6 -0.076 -0.070 -0.039
C7 -0.001 -0.196 0.087
C8 0.065 0.027 -0.009
Si9 -0.116 0.208 0.155
C10 -0.033 0.082 0.028
C11 0.068 0.009 0.032
C12 0.113 -0.036 0.034
C13 -0.078 0.010 0.001
O14 -0.087 -0.098 -0.157
C15 -0.045 -0.070 -0.018
C16 0.069 0.049 -0.055
H17 -0.006 0.003 0.031
H18 -0.022 0.091 -0.048
H19 -0.122 0.014 0.058
H20 0.034 -0.097 -0.024
H21 0.050 0.008 -0.032
H22 0.034 -0.079 0.093
H23 -0.009 0.070 0.025
H24 0.010 -0.089 0.081
H25 -0.042 -0.084 0.016
H26 0.052 0.018 0.026
H27 0.077 0.057 -0.086

Forces:
O1 -3.266 3.554 -3.723
N2 -0.685 -2.272 2.457
O3 3.843 -1.977 2.254
C4 1.969 2.215 -2.976
C5 -15.232 -19.246 8.285
C6 18.004 5.359 2.888
C7 -2.396 15.296 -9.886
C8 -9.600 1.602 2.326
Si9 4.642 -4.019 -1.984
C10 1.492 -0.170 -4.326
C11 -1.747 0.688 0.248
C12 -7.118 1.698 0.048
C13 3.544 -2.735 1.914
O14 0.236 0.842 4.339
C15 9.591 7.135 -0.851
C16 -9.238 -7.407 2.261
H17 -0.254 2.645 -2.163
H18 -0.957 -1.153 0.057
H19 7.753 -3.232 0.954
H20 -0.248 0.333 -0.621
H21 -0.714 0.119 0.674
H22 -0.705 1.252 -0.930
H23 0.588 -0.340 1.064
H24 2.501 -0.074 -0.934
H25 -2.103 1.013 -1.773
H26 0.196 -1.041 0.346
H27 -0.095 -0.087 0.054

Work:
O1 0.475
N2 0.194
O3 0.389
C4 0.120
C5 2.063
C6 0.928
C7 1.928
C8 0.301
Si9 0.841
C10 0.092
C11 0.052
C12 0.432
C13 0.151
O14 0.392
C15 0.458
C16 0.562
H17 0.029
H18 0.043
H19 0.468
H20 0.013
H21 0.028
H22 0.105
H23 0.001
H24 0.022
H25 0.013
H26 0.000
H27 0.008

Sum of the work: 10.108 eV. Energy above the relaxed shape: 9.743 eV

# c1ccc(CCCCc2ccccc2)cc1

Positions:
C1 3.545 -2.018 0.359
C2 3.624 -1.569 -0.985
C3 2.466 -1.341 -1.696
C4 1.217 -1.656 -1.200
C5 0.025 -1.515 -2.119
C6 -0.935 -0.480 -1.436
C7 -0.223 0.912 -1.455
C8 -1.015 2.126 -0.954
C9 -1.470 1.843 0.582
C10 -2.841 1.552 0.781
C11 -3.214 1.327 2.213
C12 -2.177 1.410 3.138
C13 -0.924 1.710 2.781
C14 -0.533 1.953 1.566
C15 1.108 -2.281 0.055
C16 2.330 -2.494 0.945
H17 4.538 -2.146 0.919
H18 4.599 -1.224 -1.351
H19 2.437 -0.921 -2.745
H20 0.282 -1.286 -3.074
H21 -0.558 -2.421 -2.063
H22 -1.207 -0.671 -0.349
H23 -1.852 -0.331 -2.040
H24 0.037 1.185 -2.523
H25 0.677 0.868 -0.822
H26 -0.570 2.991 -1.071
H27 -2.052 2.163 -1.530
H28 -3.479 1.445 0.009
H29 -4.144 1.002 2.356
H30 -2.349 1.203 4.204
H31 -0.129 1.782 3.656
H32 0.427 2.234 1.287
H33 0.203 -2.602 0.480
H34 2.193 -2.827 1.817

Displacements:
C1 -0.006 0.019 0.025
C2 -0.004 -0.068 -0.040
C3 -0.008 0.012 0.013
C4 -0.013 0.081 0.012
C5 0.054 0.020 -0.106
C6 -0.029 -0.066 0.014
C7 -0.007 -0.031 0.013
C8 0.085 0.057 -0.027
C9 0.027 -0.015 0.072
C10 -0.039 0.040 -0.074
C11 -0.059 0.043 0.031
C12 0.025 0.007 -0.048
C13 -0.028 -0.039 -0.074
C14 0.016 -0.020 0.038
C15 -0.060 -0.002 -0.019
C16 0.014 -0.065 0.103
H17 0.093 0.006 -0.012
H18 0.016 -0.029 -0.002
H19 -0.102 0.011 -0.041
H20 0.047 0.020 -0.027
H21 0.044 0.043 -0.035
H22 -0.014 -0.009 0.077
H23 -0.020 0.028 -0.010
H24 -0.046 0.001 -0.032
H25 -0.025 -0.021 0.056
H26 -0.006 -0.025 -0.053
H27 -0.052 0.011 0.010
H28 0.069 0.027 -0.067
H29 0.029 -0.015 -0.073
H30 0.124 -0.026 -0.014
H31 0.020 -0.065 0.027
H32 -0.043 -0.009 0.009
H33 -0.007 -0.017 0.004
H34 -0.055 0.025 -0.017

Forces:
C1 0.723 -1.470 1.098
C2 0.327 0.755 1.239
C3 0.171 0.581 -1.748
C4 -0.402 -1.661 0.372
C5 -1.916 -0.179 5.195
C6 0.285 2.004 -0.295
C7 0.126 0.700 -0.812
C8 -5.786 -5.867 1.755
C9 -1.634 1.007 -4.630
C10 3.414 0.036 6.112
C11 4.464 1.172 -4.232
C12 -3.309 -0.964 1.542
C13 3.668 0.214 6.154
C14 -0.148 0.310 -3.115
C15 3.880 0.189 1.588
C16 -0.664 4.648 -10.667
H17 -1.665 0.279 -0.758
H18 -0.498 -0.374 0.019
H19 0.582 -0.456 1.302
H20 0.631 0.854 -2.662
H21 0.113 -0.674 -0.468
H22 0.345 -0.383 -1.491
H23 0.197 -0.416 0.432
H24 0.203 -0.628 1.024
H25 0.038 -0.136 -0.532
H26 2.484 4.231 -0.448
H27 2.083 0.102 0.869
H28 -2.092 -0.223 -2.284
H29 -3.538 -0.997 1.250
H30 -0.217 0.109 -0.598
H31 -1.677 -0.181 -1.837
H32 1.683 0.339 -0.180
H33 -1.222 -0.270 0.141
H34 -0.645 -2.645 6.665

Work:
C1 0.002
C2 0.051
C3 0.009
C4 0.062
C5 0.329
C6 0.072
C7 0.017
C8 0.437
C9 0.196
C10 0.292
C11 0.172
C12 0.082
C13 0.283
C14 0.063
C15 0.132
C16 0.705
H17 0.072
H18 -0.001
H19 0.059
H20 -0.059
H21 0.004
H22 0.058
H23 0.010
H24 0.021
H25 0.014
H26 0.048
H27 0.049
H28 -0.001
H29 0.089
H30 0.011
H31 0.036
H32 0.039
H33 -0.007
H34 0.072

Sum of the work: 3.418 eV. Energy above the relaxed shape: 3.395 eV